**Computed enthalpies of isomers (isolated molecules, 298.15 K, from a machine-learned potential, ±0.3 kcal/mol)**

C14H25N:

| isomer | enthalpy above the lowest of these (kcal/mol) |
| --- | --- |
| C1CC[C@H]2[C@H](C1)CCN[C@H]1CCCC[C@H]21 | 0.0 |
| C1CC[C@H]2[C@H](C1)CCN[C@H]1CCCC[C@@H]21 | 1.1 |
| C1CC[C@H]2[C@@H](C1)CCN[C@H]1CCCC[C@H]21 | 2.2 |
| C1CC[C@H]2[C@@H](C1)CCN[C@H]1CCCC[C@@H]21 | 7.2 |

C8H16N6O3Si:

| isomer | enthalpy above the lowest of these (kcal/mol) |
| --- | --- |
| CCOC[Si@](C)(Oc1nnon1)[C@@](C)(C#N)NN | 0.0 |
| CCOC[Si@](C)(Oc1nnon1)[C@](C)(C#N)NN | 0.8 |